Tautomers, computed (gas phase, 298.15 K, machine-learned potential, ±0.5 kcal/mol):

tautomer A: tautomer B, ΔH (A to B) (kcal/mol), ΔG (A to B) (kcal/mol), B at equilibrium (%)
- OC=CCc1cccc(Cc2ccccc2)c1: O=CCCc1cccc(Cc2ccccc2)c1, -8.0, -8.1, >99
- N#CC1=NC(C=O)C=C1: N#Cc1ccc(C=O)[nH]1, -25.5, -24.9, >99
- N#CC1=NC(=CO)C=C1: N#Cc1ccc(C=O)[nH]1, -15.3, -15.5, >99
- C#CC1(Cl)C(=[N+]([O-])O)C1NS(=O)(=O)c1ccccn1: C#CC1(Cl)C(NS(=O)(=O)c2ccccn2)C1[N+](=O)[O-], -26.8, -25.8, >99
- C=C(O)Nc1cccc2ccc(C(C)(C)C)cc12: CC(=O)Nc1cccc2ccc(C(C)(C)C)cc12, -23.4, -24.2, >99
- CC(O)=Nc1cccc2ccc(C(C)(C)C)cc12: CC(=O)Nc1cccc2ccc(C(C)(C)C)cc12, -7.9, -8.3, >99
- NC1C=C(O)N(F)CC1: NC1CCN(F)C(=O)C1, -15.3, -15.1, >99
- O=C(O)CC1=CC=NC(=O)C1: O=C(O)Cc1cc[nH]c(=O)c1, -21.5, -20.9, >99
- OC(O)=Cc1ccnc(O)c1: O=C(O)Cc1cc[nH]c(=O)c1, -19.6, -19.9, >99
- O=C(O)C=C1C=CN=C(O)C1: O=C(O)Cc1cc[nH]c(=O)c1, -18.2, -18.4, >99
- O=C(O)C=C1C=CNC(O)=C1: O=C(O)Cc1cc[nH]c(=O)c1, -15.1, -15.3, >99
- CN(CC(C)(C)C)C(O)=CCF: CN(CC(C)(C)C)C(=O)CCF, -21.4, -22.2, >99
- CC(C)(C)c1cc(C#N)n[nH]1: CC(C)(C)c1cc(C#N)[nH]n1, 0.8, 0.9, 19